Computed conformers (gas phase, atoms numbered as in the SMILES, hydrogens last, ±0.1 kcal/mol)

COC(=O)[C@@H]1COC(=O)[C@H]1c1ccc(OC)cc1

| conformer | shape | ΔE (kcal/mol) |
| --- | --- | --- |
| 1 | C1-O2-C3-O4 0°; O2-C3-C5-C6 -97°; C8-C10-C11-C12 34°; C13-C14-O15-C16 -1° | 0.00 |
| 2 | C1-O2-C3-O4 1°; O2-C3-C5-C6 -112°; C8-C10-C11-C12 35°; C13-C14-O15-C16 1° | 0.01 |
| 3 | C1-O2-C3-O4 1°; O2-C3-C5-C6 -109°; C8-C10-C11-C12 42°; C13-C14-O15-C16 -178° | 0.02 |
| 4 | C1-O2-C3-O4 0°; O2-C3-C5-C6 -92°; C8-C10-C11-C12 38°; C13-C14-O15-C16 -179° | 0.03 |

COC(=O)[C@@H]1COC(=O)[C@@H]1c1ccncc1

| conformer | shape | ΔE (kcal/mol) |
| --- | --- | --- |
| 1 | C1-O2-C3-O4 5°; O2-C3-C5-C6 -154°; C8-C10-C11-C12 -34° | 0.00 |
| 2 | C1-O2-C3-O4 -3°; O2-C3-C5-C6 17°; C8-C10-C11-C12 159° | 0.34 |
| 3 | C1-O2-C3-O4 -3°; O2-C3-C5-C6 53°; C8-C10-C11-C12 163° | 0.62 |

CO[C@@H]1C(=O)OC[C@H]1Br

| conformer | shape | ΔE (kcal/mol) |
| --- | --- | --- |
| 1 | C1-O2-C3-C4 -72° | 0.00 |
| 2 | C1-O2-C3-C4 -80° | 0.10 |
| 3 | C1-O2-C3-C4 -161° | 1.83 |
| 4 | C1-O2-C3-C4 49° | 4.00 |

CO[C@@H]1C(=O)OC[C@H]1C#N

| conformer | shape | ΔE (kcal/mol) |
| --- | --- | --- |
| 1 | C1-O2-C3-C4 -81° | 0.00 |
| 2 | C1-O2-C3-C4 57° | 2.02 |

CO[C@@H]1C(=O)OC[C@H]1C(C)C

| conformer | shape | ΔE (kcal/mol) |
| --- | --- | --- |
| 1 | C1-O2-C3-C4 -80°; C7-C8-C9-C10 -59° | 0.00 |
| 2 | C1-O2-C3-C4 -71°; C7-C8-C9-C10 -70° | 0.94 |
| 3 | C1-O2-C3-C4 -72°; C7-C8-C9-C10 61° | 0.95 |
| 4 | C1-O2-C3-C4 -77°; C7-C8-C9-C10 63° | 1.13 |
| 5 | C1-O2-C3-C4 -78°; C7-C8-C9-C10 72° | 1.30 |

CO[C@@H]1C(=O)OC[C@@H]1C=O

| conformer | shape | ΔE (kcal/mol) |
| --- | --- | --- |
| 1 | C1-O2-C3-C4 -71°; C7-C8-C9-O10 13° | 0.00 |
| 2 | C1-O2-C3-C4 -77°; C7-C8-C9-O10 4° | 0.70 |
| 3 | C1-O2-C3-C4 -169°; C7-C8-C9-O10 134° | 2.42 |
| 4 | C1-O2-C3-C4 43°; C7-C8-C9-O10 -3° | 2.84 |